Computed isomers (isolated molecules, 298.15 K)

C6H10O2S (±0.8 kJ/mol)

isomer: enthalpy above the lowest of these (kJ/mol)
CS/C=C\[C@@H](O)C(C)=O: 0
CS/C=C/[C@@H](O)C(C)=O: 5

C10H12ClNO (±2 kJ/mol)

NC(=O)CCCc1ccc(Cl)cc1: 0
O=C(Cc1ccccc1)NCCCl: 18
Cc1ccc(CNC(=O)CCl)cc1: 22
O=C(CCc1ccccc1)NCCl: 23
O=C(CCl)NCCc1ccccc1: 25
CC(=O)N(C)Cc1ccc(Cl)cc1: 48
CN(CCl)C(=O)Cc1ccccc1: 49
CN(C)C(=O)Cc1ccc(Cl)cc1: 58
CN(Cc1ccccc1)C(=O)CCl: 67
NCCC(=O)Cc1ccc(Cl)cc1: 79
CO/C(C)=N/Cc1ccc(Cl)cc1: 121
C/N=C(\Cc1ccc(Cl)cc1)OC: 131

C5H11NO3S2 (±2 kJ/mol)

CC(=O)NCSCS(C)(=O)=O: 0
NS(=O)(=O)[C@@H]1SCC[C@@H]1CO: 19
CS(=O)(=O)N1CCO[C@@H](S)C1: 86
CS(=O)(=O)[C@@H]1CN(S)CCO1: 151

C7H14ClFN2 (±0.9 kJ/mol)

CN1C[C@@H](F)C[C@@H](Cl)[C@@H]1CN: 0
CN1C[C@@H](F)C[C@H](Cl)[C@H]1CN: 2
CN1C[C@@H](F)C[C@H](Cl)[C@@H]1CN: 3
CN1C[C@@H](F)C[C@@H](Cl)[C@H]1CN: 15

C9H16O2 (±0.9 kJ/mol)

CC[C@@H]1CCC(=O)[C@@H](OC)C1: 0
CC[C@@H]1CCC(=O)[C@H](OC)C1: 1

C10H17NO5S (±1.1 kJ/mol)

COC(=O)[C@@H]1CCCC[C@H]1C(=O)CS(N)(=O)=O: 0
COC(=O)[C@@H]1CCCC[C@@H]1C(=O)CS(N)(=O)=O: 10

C11H16O2S (±3 kJ/mol)

CC(C)(C)C[C@@H](C(=O)O)c1cccs1: 0
COc1ccc([C@@H](CO)CSC)cc1: 124
COc1ccc(CCC[S@@](C)=O)cc1: 163

C6H7N3O2 (±2 kJ/mol)

COc1nccc(C(N)=O)n1: 0
Cc1nonc1O[C@@H](C)C#N: 325